Calculated acidities (isolated molecules, 298.15 K, ±0.03 eV)

CC(=O)C(=NO)c1cc[nH]n1

ion formed: atom | deprotonation enthalpy (eV)
CC(=O)C(=NO)c1cc[n-]n1: N | 14.359
CC(=O)C(=N[O-])c1cc[nH]n1: O | 15.055
[CH2-]C(=O)C(=NO)c1cc[nH]n1: C | 15.264

c1ccc(-c2ccc3nc[nH]c3c2)cc1

c1ccc(-c2ccc3nc[n-]c3c2)cc1: N | 14.621

COc1ccc(C2COC(=O)C2OC)cc1

COc1ccc(C2COC(=O)[C-]2OC)cc1: C | 15.793

CC(C)CC(CO)c1ccc(N)cc1

CC(C)CC(CO)c1ccc([NH-])cc1: N | 15.638
CC(C)CC(C[O-])c1ccc(N)cc1: O | 16.057

C#CCC#CCCC

[C-]#CCC#CCCC: C | 16.371

CC(C)(C)C1COC(OS(C)(=O)=O)C1

[CH2-]S(=O)(=O)OC1CC(C(C)(C)C)CO1: C | 15.762

COC(=O)c1cc(Br)n[nH]1

COC(=O)c1cc(Br)n[n-]1: N | 14.563